## Computed electron affinities of radicals (gas phase, 298.15 K, ±0.02 eV)

radical: anion; electron affinity (eV)
Cc1ncc(C[O])s1: Cc1ncc(C[O-])s1; 2.393
N#CC([NH])(CO)CCF: N#CC([NH-])(CO)CCF; 2.409
N#CC(N)(C[O])CCF: N#CC(N)(C[O-])CCF; 2.965
COC(=O)c1cccc(C(=O)[CH]S)c1: COC(=O)c1cccc(C(=O)[CH-]S)c1; 2.146
COC(=O)c1cccc(C(=O)C[S])c1: COC(=O)c1cccc(C(=O)C[S-])c1; 2.722
CC(C)[C](N)C(=O)NCN: CC(C)[C-](N)C(=O)NCN; 1.158
CC(C)C([NH])C(=O)NCN: CC(C)C([NH-])C(=O)NCN; 1.723
CC(C)C(N)C(=O)[N]CN: CC(C)C(N)C(=O)[N-]CN; 3.047
CC(C)C(N)C(=O)NC[NH]: CC(C)C(N)C(=O)NC[NH-]; 1.480
[CH2]S(=O)(=O)OCCC(=O)O: [CH2-]S(=O)(=O)OCCC(=O)O; 2.984
CS(=O)(=O)OCCC([O])=O: CS(=O)(=O)OCCC(=O)[O-]; 4.104
[NH]CNc1cccc(S)c1: [NH-]CNc1cccc(S)c1; 1.532
NC[N]c1cccc(S)c1: NC[N-]c1cccc(S)c1; 1.988
NCNc1cccc([S])c1: NCNc1cccc([S-])c1; 2.387
CCCOC(=O)[C](N)c1ccccc1: CCCOC(=O)[C-](N)c1ccccc1; 1.460
CCCOC(=O)C([NH])c1ccccc1: CCCOC(=O)C([NH-])c1ccccc1; 1.399